Distorted molecules, calculated positions (Å) and forces (meV/Å, ±9). Atoms in the order of the SMILES, hydrogens last

CS(=O)(=O)[C@H]1COC(=O)[C@H]1[C@@H]1CO1

Energy above the relaxed shape: 11210 meV

{"atoms": ["C", "S", "O", "O", "C", "C", "O", "C", "O", "C", "C", "C", "O", "H", "H", "H", "H", "H", "H", "H", "H", "H", "H"],
 "positions": [[0.293, -1.21, -2.28], [0.926, -1.724, -0.735], [1.074, -2.989, -0.74], [2.067, -0.609, -0.751], [-0.123, -1.038, 0.469], [0.207, -1.17, 1.705], [-0.325, -0.314, 2.78], [-0.994, 0.536, 1.768], [-1.507, 1.687, 2.494], [-0.73, 0.623, 0.466], [0.133, 1.585, -0.047], [-0.307, 2.869, -0.639], [0.117, 1.781, -1.373], [0.671, -1.823, -2.999], [-0.715, -1.768, -2.165], [-0.121, -0.141, -2.277], [-1.071, -1.634, 0.418], [0.184, -2.224, 2.164], [1.426, -1.01, 2.099], [-1.748, 0.67, -0.028], [1.374, 1.495, 0.307], [0.267, 3.666, -0.329], [-1.225, 2.997, -0.18]],
 "forces": [[-6426.0, 489.0, 3469.0], [3889.0, 23299.0, -3296.0], [2050.0, -16979.0, 1209.0], [-2581.0, -4576.0, 1418.0], [-6490.0, 1664.0, -8263.0], [10135.0, -4626.0, 14872.0], [-3041.0, 1117.0, -6737.0], [-2662.0, 8918.0, 16082.0], [1933.0, -6217.0, -4784.0], [-1672.0, -5460.0, -5096.0], [8067.0, 1524.0, 1861.0], [181.0, -864.0, 2921.0], [-896.0, 27.0, -3750.0], [1913.0, -611.0, -2413.0], [557.0, 578.0, -521.0], [1803.0, -1459.0, -702.0], [139.0, 513.0, -796.0], [-625.0, 1158.0, -1045.0], [-2553.0, -178.0, -2297.0], [1157.0, -265.0, -54.0], [-3886.0, 223.0, -478.0], [2046.0, 1564.0, -633.0], [-3040.0, 158.0, -969.0]]}

FC(F)Cc1cccc(Cl)c1

Energy above the relaxed shape: 4893 meV

{"atoms": ["F", "C", "F", "C", "C", "C", "C", "C", "C", "Cl", "C", "H", "H", "H", "H", "H", "H", "H"],
 "positions": [[-0.284, 1.553, 3.537], [0.128, 0.701, 2.426], [1.321, 0.916, 2.282], [-0.545, 1.02, 1.143], [-0.21, 0.338, 0.008], [0.903, 0.608, -0.874], [1.329, -0.126, -1.802], [0.309, -1.21, -2.288], [-0.733, -1.548, -1.483], [-1.726, -2.77, -2.013], [-0.922, -0.776, -0.416], [-0.06, -0.427, 2.553], [-0.381, 2.201, 1.003], [-1.787, 1.083, 1.407], [1.533, 1.534, -0.36], [2.087, 0.036, -2.379], [0.867, -1.901, -3.217], [-2.041, -0.86, 0.145]],
 "forces": [[43.0, -1933.0, -2050.0], [-5860.0, -2042.0, 1310.0], [7336.0, 1053.0, -154.0], [-5720.0, 7449.0, 3845.0], [1470.0, -4169.0, -5726.0], [45.0, 7035.0, 9018.0], [-6003.0, -6667.0, -3410.0], [6505.0, -166.0, -1809.0], [2060.0, -160.0, -3119.0], [-1441.0, -1358.0, -55.0], [-5727.0, 2094.0, 5263.0], [56.0, 1536.0, 1186.0], [-12.0, -2321.0, 185.0], [3266.0, -700.0, -890.0], [-1168.0, -2205.0, -1937.0], [4444.0, 920.0, -3076.0], [-2478.0, 1932.0, 2707.0], [3184.0, -300.0, -1286.0]]}